Computed conformers (gas phase, atoms numbered as in the SMILES, hydrogens last, ±0.4 kJ/mol)

CO[C@H]1OC[C@H](N)[C@@H](O[C@@H]([C@@H]2O[C@H]2C(C)(F)F)C(C)(C)C)[C@@H]1OC:

| conformer | shape | ΔE (kJ/mol) |
| --- | --- | --- |
| 1 | C1-O2-C3-O4 69°; C5-C6-N7-H32 166°; C6-C8-O9-C10 -88°; C8-O9-C10-C11 126°; O9-C10-C11-O12 53°; O2 on C3 equatorial; N7 on C6 equatorial; O9 on C8 equatorial; O23 on C22 equatorial | 0.0 |
| 2 | C1-O2-C3-O4 64°; C5-C6-N7-H32 -59°; C6-C8-O9-C10 -79°; C8-O9-C10-C11 124°; O9-C10-C11-O12 62°; O2 on C3 axial; N7 on C6 axial; O9 on C8 axial; O23 on C22 axial | 4.9 |
| 3 | C1-O2-C3-O4 65°; C5-C6-N7-H32 57°; C6-C8-O9-C10 -134°; C8-O9-C10-C11 72°; O9-C10-C11-O12 -86° | 6.1 |
| 4 | C1-O2-C3-O4 68°; C5-C6-N7-H32 -72°; C6-C8-O9-C10 -84°; C8-O9-C10-C11 119°; O9-C10-C11-O12 -80°; hydrogen bond N7-H···O12 2.17 Å | 6.1 |
| 5 | C1-O2-C3-O4 60°; C5-C6-N7-H32 170°; C6-C8-O9-C10 -106°; C8-O9-C10-C11 72°; O9-C10-C11-O12 -78° | 13.0 |

CO[C@H]1OC[C@@H](N)[C@H](O[C@H]([C@@H]2O[C@H]2C(C)(F)F)C(C)(C)C)[C@H]1OC:

| conformer | shape | ΔE (kJ/mol) |
| --- | --- | --- |
| 1 | C1-O2-C3-O4 65°; C5-C6-N7-H32 62°; C6-C8-O9-C10 82°; C8-O9-C10-C11 -125°; O9-C10-C11-O12 48°; O2 on C3 equatorial; N7 on C6 axial; O9 on C8 axial; O23 on C22 axial; hydrogen bond N7-H···O23 2.19 Å | 0.0 |
| 2 | C1-O2-C3-O4 66°; C5-C6-N7-H32 -63°; C6-C8-O9-C10 81°; C8-O9-C10-C11 -125°; O9-C10-C11-O12 50°; O2 on C3 equatorial; N7 on C6 axial; O9 on C8 axial; O23 on C22 axial; hydrogen bond N7-H···O23 2.26 Å | 8.7 |
| 3 | C1-O2-C3-O4 66°; C5-C6-N7-H32 -171°; C6-C8-O9-C10 144°; C8-O9-C10-C11 -85°; O9-C10-C11-O12 161°; hydrogen bond N7-H···O2 2.23 Å | 12.1 |
| 4 | C1-O2-C3-O4 141°; C5-C6-N7-H32 55°; C6-C8-O9-C10 97°; C8-O9-C10-C11 -89°; O9-C10-C11-O12 155°; hydrogen bond N7-H···O2 2.17 Å | 20.3 |

CO[C@H]1OC[C@](O)(C(N)=O)[C@@](C#N)(/C=N/OB(O)O)[C@@H]1OC:

| conformer | shape | ΔE (kJ/mol) |
| --- | --- | --- |
| 1 | C1-O2-C3-O4 64°; C5-C6-O7-H29 -116°; C5-C6-C8-N9 -66°; C6-C8-N9-H30 -177°; C6-C11-C14-N15 -138°; O2 on C3 axial; O7 on C6 equatorial; C8 on C6 axial; C12 on C11 equatorial; C14 on C11 axial; O21 on C20 axial; hydrogen bond O7-H···O10 1.83 Å; hydrogen bond N9-H···O21 1.89 Å | 0.0 |
| 2 | C1-O2-C3-O4 72°; C5-C6-O7-H29 27°; C5-C6-C8-N9 130°; C6-C8-N9-H30 -178°; C6-C11-C14-N15 -117°; O2 on C3 equatorial; O7 on C6 axial; C8 on C6 equatorial; C12 on C11 axial; C14 on C11 equatorial; O21 on C20 equatorial; hydrogen bond O7-H···O4 2.15 Å | 12.6 |
| 3 | C1-O2-C3-O4 -54°; C5-C6-O7-H29 25°; C5-C6-C8-N9 132°; C6-C8-N9-H30 -178°; C6-C11-C14-N15 -114°; O2 on C3 equatorial; O7 on C6 axial; C8 on C6 equatorial; C12 on C11 axial; C14 on C11 equatorial; O21 on C20 equatorial; hydrogen bond O7-H···O4 2.18 Å | 28.7 |